Computed vibrations of N#CC[C@@H]1O[C@@H]1Br, C4H4BrNO (isolated molecules, harmonic)

Vibrational wavenumbers, cm⁻¹: 36, 140, 191, 299, 357, 375, 444, 518, 672, 835, 868, 952, 963, 1067, 1120, 1155, 1242, 1280, 1307, 1341, 1472, 1478, 2303, 3077, 3130, 3149, 3190
Zero-point energy: 197.2 kJ/mol
Entropy at 298.15 K (vibrations below 60 cm^-1 counted as 60): 360.1 J/(mol K)
Rotational constants (GHz): 2.827, 1.114, 0.865